## Calculated vibrations of CN1C[C@](C(=O)O)([Si](C)(C)C)[C@@H]2COCC[C@@H]21, C12H23NO3Si (isolated molecules, harmonic)

Frequencies (harmonic, cm-1): 43, 56, 62, 90, 105, 124, 129, 145, 158, 165, 186, 195, 202, 215, 222, 235, 256, 264, 302, 321, 344, 376, 389, 401, 438, 506, 544, 590, 616, 639, 650, 676, 685, 700, 704, 730, 768, 773, 807, 828, 839, 864, 867, 872, 897, 907, 955, 986, 1006, 1036, 1042, 1072, 1080, 1104, 1125, 1150, 1152, 1165, 1189, 1194, 1239, 1255, 1268, 1284, 1287, 1293, 1297, 1300, 1332, 1352, 1358, 1363, 1372, 1384, 1389, 1420, 1430, 1456, 1458, 1458, 1463, 1469, 1471, 1478, 1478, 1498, 1503, 1510, 1512, 1522, 1786, 2913, 2967, 3006, 3012, 3028, 3031, 3033, 3039, 3040, 3078, 3084, 3087, 3096, 3107, 3108, 3110, 3111, 3113, 3114, 3118, 3130, 3131, 3768
Zero-point energy: 215.9 kcal/mol
Entropy at 298.15 K (vibrations below 60 cm^-1 counted as 60): 588.4 J/(mol K)
Rotational constants (GHz): 0.609, 0.372, 0.308